Geometry and vibrations of COC(CC1CC1)(OC)[S@@](C)=O, C8H16O3S, computed (isolated molecules, Å, at the energy minimum):

Frequencies (harmonic, cm-1): 60, 78, 91, 104, 118, 136, 167, 176, 187, 200, 235, 263, 278, 296, 342, 352, 380, 388, 446, 547, 550, 672, 714, 784, 820, 834, 863, 920, 948, 962, 985, 1016, 1049, 1057, 1080, 1091, 1099, 1134, 1137, 1164, 1182, 1188, 1203, 1206, 1232, 1235, 1265, 1296, 1325, 1340, 1431, 1457, 1459, 1470, 1474, 1480, 1485, 1507, 1512, 1519, 1522, 1530, 3031, 3038, 3040, 3057, 3092, 3115, 3124, 3142, 3147, 3155, 3158, 3164, 3171, 3172, 3229, 3243
Zero-point energy: 148.9 kcal/mol
Entropy at 298.15 K (vibrations below 60 cm^-1 counted as 60): 497.9 J/(mol K)
Rotational constants (GHz): 0.999, 0.720, 0.596

28
COC(CC1CC1)(OC)[S@@](C)=O C8H16O3S
H -1.98 -1.90 -0.59
C -0.43 0.27 -1.89
O -1.56 -0.33 0.72
S 0.09 1.60 0.95
C -0.18 -0.22 0.58
H 0.28 -1.57 -1.01
H 1.38 -0.20 -0.87
C 0.22 0.46 -3.23
H -0.41 0.40 -4.11
H 0.48 0.79 3.15
H -1.50 0.12 -1.89
O 0.40 -1.05 1.54
C -0.23 1.48 2.71
H 2.04 -1.93 0.61
H 2.07 -1.79 2.38
O 1.56 1.83 0.79
H -1.25 1.14 2.85
H 2.35 -0.35 1.37
H 0.93 2.02 -1.82
C -2.09 -1.62 0.46
H 1.22 0.07 -3.36
C 0.33 -0.49 -0.83
H -0.10 2.48 3.10
H -3.15 -1.56 0.70
C 1.80 -1.28 1.45
C 0.05 1.63 -2.31
H -0.70 2.37 -2.56
H -1.62 -2.37 1.09